Calculated conformers (isolated molecules, atoms numbered as in the SMILES, hydrogens last, ±0.004 eV):

C#CC/C=C/C=C\C=C\C(C)C:

conformer: shape | energy above the lowest (eV)
- 1: C2-C3-C4-C5 0°; C4-C5-C6-C7 -180°; C6-C7-C8-C9 180°; C8-C9-C10-C11 -119° | 0.000
- 2: C2-C3-C4-C5 -122°; C4-C5-C6-C7 -179°; C6-C7-C8-C9 180°; C8-C9-C10-C11 -119° | 0.033
- 3: C2-C3-C4-C5 122°; C4-C5-C6-C7 180°; C6-C7-C8-C9 179°; C8-C9-C10-C11 121° | 0.043
- 4: C2-C3-C4-C5 -3°; C4-C5-C6-C7 -175°; C6-C7-C8-C9 43°; C8-C9-C10-C11 122° | 0.129
- 5: C2-C3-C4-C5 0°; C4-C5-C6-C7 43°; C6-C7-C8-C9 -176°; C8-C9-C10-C11 -121° | 0.144

C#CC/C=C/C=C/C=C/C(F)F:

- 1: C2-C3-C4-C5 0°; C4-C5-C6-C7 180°; C6-C7-C8-C9 180°; C8-C9-C10-F11 124° | 0.000
- 2: C2-C3-C4-C5 -122°; C4-C5-C6-C7 -179°; C6-C7-C8-C9 -179°; C8-C9-C10-F11 -122° | 0.003
- 3: C2-C3-C4-C5 0°; C4-C5-C6-C7 31°; C6-C7-C8-C9 -179°; C8-C9-C10-F11 -121° | 0.107
- 4: C2-C3-C4-C5 -1°; C4-C5-C6-C7 179°; C6-C7-C8-C9 -28°; C8-C9-C10-F11 -7° | 0.133
- 5: C2-C3-C4-C5 0°; C4-C5-C6-C7 -30°; C6-C7-C8-C9 180°; C8-C9-C10-F11 -125° | 0.136

C#CC/C=C/C=C\C=C\C(F)F:

- 1: C2-C3-C4-C5 124°; C4-C5-C6-C7 180°; C6-C7-C8-C9 -179°; C8-C9-C10-F11 126° | 0.000
- 2: C2-C3-C4-C5 122°; C4-C5-C6-C7 179°; C6-C7-C8-C9 -180°; C8-C9-C10-F11 125° | 0.000
- 3: C2-C3-C4-C5 121°; C4-C5-C6-C7 45°; C6-C7-C8-C9 -174°; C8-C9-C10-F11 -121° | 0.085
- 4: C2-C3-C4-C5 -125°; C4-C5-C6-C7 -176°; C6-C7-C8-C9 42°; C8-C9-C10-F11 -123° | 0.101

C#CC/C=C/C=C\C=C/[C@@H]1CO1:

- 1: C2-C3-C4-C5 1°; C4-C5-C6-C7 -180°; C6-C7-C8-C9 178°; C8-C9-C10-C11 -149° | 0.000
- 2: C2-C3-C4-C5 -3°; C4-C5-C6-C7 -175°; C6-C7-C8-C9 50°; C8-C9-C10-C11 -141° | 0.040
- 3: C2-C3-C4-C5 1°; C4-C5-C6-C7 -180°; C6-C7-C8-C9 -179°; C8-C9-C10-C11 78° | 0.061
- 4: C2-C3-C4-C5 -124°; C4-C5-C6-C7 -180°; C6-C7-C8-C9 -180°; C8-C9-C10-C11 77° | 0.094
- 5: C2-C3-C4-C5 128°; C4-C5-C6-C7 175°; C6-C7-C8-C9 -50°; C8-C9-C10-C11 -165° | 0.103

C#CC/C=C/C=C\C=C\[C@@H]1CO1:

- 1: C2-C3-C4-C5 0°; C4-C5-C6-C7 180°; C6-C7-C8-C9 -180°; C8-C9-C10-C11 68° | 0.000
- 2: C2-C3-C4-C5 122°; C4-C5-C6-C7 179°; C6-C7-C8-C9 -179°; C8-C9-C10-C11 -152° | 0.013
- 3: C2-C3-C4-C5 -125°; C4-C5-C6-C7 179°; C6-C7-C8-C9 -180°; C8-C9-C10-C11 68° | 0.029
- 4: C2-C3-C4-C5 122°; C4-C5-C6-C7 180°; C6-C7-C8-C9 -180°; C8-C9-C10-C11 68° | 0.031

C#CC/C=C/C=C/C=C\C=O:

- 1: C2-C3-C4-C5 0°; C4-C5-C6-C7 180°; C6-C7-C8-C9 180°; C8-C9-C10-O11 -180° | 0.000
- 2: C2-C3-C4-C5 122°; C4-C5-C6-C7 179°; C6-C7-C8-C9 179°; C8-C9-C10-O11 -180° | 0.034
- 3: C2-C3-C4-C5 0°; C4-C5-C6-C7 29°; C6-C7-C8-C9 180°; C8-C9-C10-O11 180° | 0.136
- 4: C2-C3-C4-C5 0°; C4-C5-C6-C7 179°; C6-C7-C8-C9 -40°; C8-C9-C10-O11 170° | 0.137
- 5: C2-C3-C4-C5 -123°; C4-C5-C6-C7 28°; C6-C7-C8-C9 179°; C8-C9-C10-O11 179° | 0.167